**Computed reaction energies (isolated molecules, 298.15 K, ±0.02 eV)**

reaction                             type                           ΔH (eV)  Gibbs energy of reaction (eV)
C=CCC1=NCCO1 + [H][H] = C=CCC1NCCO1  hydrogenation of the C=N bond  -0.502   -0.093